Geometry, computed (gas phase, Å, at the energy minimum)

CC(=O)[C@H]1[C@@H](Cl)CO[C@]2(NC(=O)Nc3ccncc3)CC[C@@H]12, C15H18ClN3O3

40
CC(=O)[C@H]1[C@@H](Cl)CO[C@]2(NC(=O)Nc3ccncc3)CC[C@@H]12 C15H18ClN3O3
C 2.79 -0.34 1.23
H -6.15 1.29 -1.77
H -0.39 -0.97 3.61
O 2.12 -0.28 -1.09
H 3.06 1.27 2.60
C 4.16 -1.41 -0.64
H -1.46 -1.45 2.26
C -4.10 0.78 -1.41
H 1.08 -2.87 2.81
H 3.68 -0.75 1.72
H 0.50 -2.60 1.14
C 2.93 -0.65 -0.25
H 4.21 -2.34 -0.07
C 2.74 1.17 1.57
C -3.99 0.84 -4.13
C -2.83 0.54 -3.42
H -1.91 0.33 -3.94
H 5.04 -0.83 -0.37
H -4.20 0.77 -0.34
H 1.47 2.88 1.78
H 1.13 1.92 0.34
H -0.90 0.03 -1.92
N -5.17 1.10 -3.56
O 0.34 1.25 2.15
N -1.71 0.21 -1.34
Cl 3.95 2.08 0.60
C 0.72 -2.13 2.10
O -2.40 0.29 0.85
C 1.54 -0.83 1.97
C -1.52 0.13 0.03
C 1.38 1.87 1.40
H 4.15 -1.62 -1.71
H 1.74 -0.56 3.01
C -5.19 1.07 -2.23
H 0.49 -0.09 -0.37
C -0.45 -1.19 2.55
N -0.22 -0.18 0.35
H -3.96 0.86 -5.21
C -2.88 0.51 -2.02
C 0.23 -0.09 1.71

Rotational constants (GHz): 0.481, 0.136, 0.126

N#C[C@](O)(Cc1ccc(Cl)cc1)C(F)F, C10H8ClF2NO

23
N#C[C@](O)(Cc1ccc(Cl)cc1)C(F)F C10H8ClF2NO
H 1.16 1.19 0.85
C -1.26 -0.63 2.52
H -0.18 -2.11 -0.88
H 2.15 2.54 -2.20
C -1.03 -1.99 2.38
O 1.36 1.76 0.10
N 2.57 -0.93 -1.56
C -1.10 0.20 1.41
C -0.48 -1.69 0.07
C -0.71 -0.31 0.18
H -1.57 -0.23 3.47
H -1.30 1.26 1.51
C 1.14 2.13 -2.18
F 0.86 1.56 -3.37
H -0.73 0.10 -1.93
C -0.49 0.60 -1.00
Cl -1.24 -3.03 3.74
C 1.87 -0.04 -1.36
C 0.96 1.10 -1.07
H -0.47 -3.59 1.07
C -0.64 -2.53 1.16
F 0.26 3.14 -2.00
H -1.12 1.48 -0.91

Rotational constants (GHz): 1.354, 0.244, 0.227

CC(C)(Cl)CC(F)(F)F, C5H8ClF3

17
CC(C)(Cl)CC(F)(F)F C5H8ClF3
H 1.49 0.40 1.18
F -1.22 -1.58 1.22
H 2.34 0.93 -0.28
C -1.09 0.39 -0.10
H 1.68 -1.19 -1.48
H 1.10 1.96 0.44
H -1.33 1.45 0.01
Cl 0.30 1.15 -2.22
H 0.84 -1.75 -0.03
C 1.38 0.93 0.24
C -1.41 -0.26 1.22
H -0.02 -1.67 -1.57
H -1.78 -0.03 -0.82
F -2.69 -0.04 1.53
F -0.68 0.23 2.24
C 0.73 -1.18 -0.95
C 0.34 0.25 -0.63

Rotational constants (GHz): 2.359, 0.797, 0.778